Bonds broken and formed, calculated (isolated molecules, 298.15 K, bond dissociation enthalpies in kJ/mol, ±1.9 kJ/mol)

CC(=O)CCF + S (hydrogen sulfide) → FCS + CC(C)=O (acetone); broken C-C in CC(=O)CCF 359.8, S-H in S (hydrogen sulfide) 380.5; formed C-S in FCS 317.3, C-H in CC(C)=O (acetone) 403.2; ΔH 740.3 - 720.5 = 19.8 kJ/mol

CC(=O)CCO + CCl (chloromethane) → CC(=O)C(C)CO + Cl (hydrogen chloride); broken C-H in CC(=O)CCO 393.4, C-Cl in CCl (chloromethane) 349.7; formed C-C in CC(=O)C(C)CO 345.4, H-Cl in Cl (hydrogen chloride) 431.1; ΔH 743.1 - 776.5 = -33.4 kJ/mol